A relaxed molecule, calculated positions (Å). Atoms in the order of the SMILES, hydrogens last

atom x y z
C1 -3.477 0.811 0.022
C2 -2.290 0.011 -0.436
O3 -2.410 -1.136 -0.864
N4 -1.090 0.620 -0.376
C5 0.116 0.007 -0.919
C6 0.686 -1.059 -0.022
O7 -0.081 -2.158 0.106
C8 1.876 -0.986 0.604
B9 2.871 0.189 0.609
O10 2.599 1.399 0.020
O11 4.092 0.093 1.228
H12 -3.195 1.705 0.574
H13 -4.053 1.102 -0.853
H14 -4.105 0.178 0.643
H15 -1.019 1.532 0.035
H16 -0.144 -0.448 -1.876
H17 0.848 0.788 -1.079
H18 -0.934 -2.006 -0.345
H19 2.125 -1.872 1.182
H20 3.341 1.996 0.131
H21 4.245 -0.768 1.617

Bonds of each atom but hydrogen, with their lengths:
C1: C2 1.503, H12 1.088, H13 1.087, H14 1.087
C2: C1 1.503, O3 1.230, N4 1.347
O3: C2 1.230
N4: C2 1.347, C5 1.458, H15 1.003
C5: N4 1.458, C6 1.505, H16 1.091, H17 1.082
C6: C5 1.505, O7 1.346, C8 1.347
O7: C6 1.346, H18 0.977
C8: C6 1.347, B9 1.540, H19 1.087
B9: C8 1.540, O10 1.373, O11 1.372
O10: B9 1.373, H20 0.959
O11: B9 1.372, H21 0.957

Double bonds: C2=O3, C6=C8

SMILES: CC(=O)NC/C(O)=C\B(O)O